# Electron affinities of radicals, computed (isolated molecules, 298.15 K, from a machine-learned potential, ±0.4 kcal/mol)

radical	anion	electron affinity (kcal/mol)
[C]#CBC	[C-]#CBC	77.0
[C]#CBCC#N	[C-]#CBCC#N	91.6
C#CB[CH]C#N	C#CB[CH-]C#N	74.7
[C]#CBCCC=C	[C-]#CBCCC=C	80.5
[C]#CBCP(C)C	[C-]#CBCP(C)C	80.8
[C]#CCBCB(O)O	[C-]#CCBCB(O)O	79.2
C#CCBCB([O])O	C#CCBCB([O-])O	77.8